**Electron affinities of radicals, computed (gas phase, 298.15 K, machine-learned potential, ±2 kJ/mol)**

radical: anion, electron affinity (kJ/mol)
- CC1(NC(=O)Nc2ncns2)CCC2(N[O])CCOC2(F)O1: CC1(NC(=O)Nc2ncns2)CCC2(N[O-])CCOC2(F)O1, 126
- N[C]1CC([N+](=O)[O-])OC1=O: N[C-]1CC([N+](=O)[O-])OC1=O, 172
- [NH]C1CC([N+](=O)[O-])OC1=O: [NH-]C1CC([N+](=O)[O-])OC1=O, 197
- O=C(O)[CH]Cc1cccc(C(F)(F)F)c1: O=C(O)[CH-]Cc1cccc(C(F)(F)F)c1, 209
- [CH2]S(=O)(=O)c1ncc[nH]1: [CH2-]S(=O)(=O)c1ncc[nH]1, 247
- CCCC(=O)N=C[CH]C(=O)O: CCCC(=O)N=C[CH-]C(=O)O, 306
- CC1(NC(=O)[N]c2ncns2)CCC2(NO)CCOC2(F)O1: CC1(NC(=O)[N-]c2ncns2)CCC2(NO)CCOC2(F)O1, 335
- CS(=O)(=O)C1=NC=C[N]1: CS(=O)(=O)c1ncc[n-]1, 343
- CC1([N]C(=O)Nc2ncns2)CCC2(NO)CCOC2(F)O1: CC1([N-]C(=O)Nc2ncns2)CCC2(NO)CCOC2(F)O1, 362
- [O]C(=O)CCc1cccc(C(F)(F)F)c1: O=C([O-])CCc1cccc(C(F)(F)F)c1, 362
- CCCC(=O)N=CCC([O])=O: CCCC(=O)N=CCC(=O)[O-], 383